**Computed conformers (gas phase, atoms numbered as in the SMILES, hydrogens last, from a machine-learned potential, ±0.1 kcal/mol)**

NC[C@H](N)CF

conformer,shape,energy above the lowest (kcal/mol)
1,H7-N1-C2-C3 -56°; N1-C2-C3-N4 63°; C2-C3-N4-H12 72°; C2-C3-C5-F6 -175°,0.00
2,H7-N1-C2-C3 -75°; N1-C2-C3-N4 -63°; C2-C3-N4-H12 45°; C2-C3-C5-F6 -67°,0.26

15
NC[C@H](N)CF conformer 1, 0.00 kcal/mol
N -1.10 -1.45 -0.07
C 0.33 -1.16 -0.05
C 0.56 0.34 0.05
N 0.02 0.83 1.32
C -0.13 1.07 -1.08
F 0.20 2.43 -1.00
H -1.52 -1.04 0.76
H -1.26 -2.44 -0.04
H 0.77 -1.53 -0.98
H 0.87 -1.64 0.78
H 1.64 0.53 -0.05
H 0.60 0.52 2.08
H 0.03 1.84 1.33
H -1.21 0.99 -1.00
H 0.20 0.70 -2.05

15
NC[C@H](N)CF conformer 2, 0.26 kcal/mol
N -1.32 1.51 -0.39
C -0.27 0.90 0.42
C 0.26 -0.34 -0.28
N -0.82 -1.32 -0.38
C 1.37 -0.98 0.52
F 2.49 -0.15 0.53
H -0.90 1.99 -1.18
H -1.82 2.21 0.14
H -0.71 0.59 1.37
H 0.57 1.57 0.64
H 0.67 -0.04 -1.25
H -1.65 -0.83 -0.69
H -0.61 -2.02 -1.08
H 1.67 -1.93 0.08
H 1.06 -1.15 1.55

CONC(=S)NC(=O)OC

conformer,shape,energy above the lowest (kcal/mol)
1,C1-O2-N3-C4 -94°; O2-N3-C4-S5 14°; N3-C4-N6-C7 9°; C4-N6-C7-O8 -3°; N6-C7-O9-C10 179°; hydrogen bond N3-H···O8 1.90 Å,0.00
2,C1-O2-N3-C4 96°; O2-N3-C4-S5 -17°; N3-C4-N6-C7 -12°; C4-N6-C7-O8 -178°; N6-C7-O9-C10 -180°,4.66
3,C1-O2-N3-C4 -127°; O2-N3-C4-S5 -159°; N3-C4-N6-C7 174°; C4-N6-C7-O8 -7°; N6-C7-O9-C10 180°,5.76
4,C1-O2-N3-C4 -125°; O2-N3-C4-S5 -160°; N3-C4-N6-C7 175°; C4-N6-C7-O8 172°; N6-C7-O9-C10 180°,5.90

18
CONC(=S)NC(=O)OC conformer 1, 0.00 kcal/mol
C -0.93 -3.40 0.60
O -1.54 -2.32 -0.11
N -0.74 -1.20 -0.04
C -0.96 -0.30 0.93
S -1.90 -0.51 2.26
N -0.27 0.90 0.76
C 0.46 1.31 -0.33
O 0.66 0.66 -1.33
O 0.92 2.54 -0.12
C 1.70 3.07 -1.19
H 0.04 -3.64 0.16
H -0.82 -3.14 1.65
H -1.62 -4.23 0.49
H -0.30 -0.92 -0.91
H -0.38 1.55 1.52
H 1.11 3.12 -2.10
H 1.99 4.07 -0.87
H 2.58 2.45 -1.36

18
CONC(=S)NC(=O)OC conformer 2, 4.66 kcal/mol
C 0.49 1.15 -3.01
O -0.35 0.18 -2.38
N -0.18 0.24 -1.02
C -1.05 0.97 -0.29
S -2.05 2.12 -0.91
N -1.01 0.77 1.09
C -0.42 -0.17 1.90
O -0.56 -0.16 3.10
O 0.31 -1.08 1.23
C 0.92 -2.06 2.08
H 0.22 2.15 -2.69
H 1.54 0.94 -2.79
H 0.30 1.04 -4.07
H 0.21 -0.60 -0.62
H -1.59 1.42 1.59
H 1.59 -1.58 2.78
H 0.16 -2.62 2.61
H 1.47 -2.71 1.40

18
CONC(=S)NC(=O)OC conformer 3, 5.76 kcal/mol
C 2.91 0.43 -1.21
O 2.18 -0.63 -0.60
N 1.25 -1.13 -1.54
C -0.07 -1.20 -1.11
S -1.11 -2.20 -1.88
N -0.32 -0.34 -0.08
C -1.54 -0.06 0.52
O -2.62 -0.44 0.17
O -1.29 0.73 1.58
C -2.47 1.10 2.30
H 2.23 1.23 -1.52
H 3.59 0.79 -0.44
H 3.48 0.07 -2.06
H 1.56 -2.01 -1.93
H 0.50 0.07 0.36
H -3.15 1.65 1.65
H -2.98 0.22 2.68
H -2.13 1.73 3.11

18
CONC(=S)NC(=O)OC conformer 4, 5.90 kcal/mol
C -0.76 -2.21 -2.43
O 0.39 -1.84 -1.67
N 0.14 -2.10 -0.31
C 0.31 -1.03 0.56
S 0.52 -1.36 2.15
N 0.22 0.17 -0.09
C 0.23 1.48 0.38
O 0.29 2.40 -0.40
O 0.15 1.57 1.69
C 0.18 2.92 2.18
H -0.95 -3.28 -2.33
H -1.63 -1.65 -2.10
H -0.52 -1.97 -3.46
H 0.63 -2.93 -0.00
H 0.26 0.11 -1.09
H 1.10 3.42 1.87
H -0.68 3.48 1.79
H 0.13 2.83 3.26

N#C[C@]1(C(F)F)[C@H]2CCSC[C@H]21

conformer,shape,energy above the lowest (kcal/mol)
1,C2-C3-C4-F5 -56°,0.00
2,C2-C3-C4-F5 -58°,1.91
3,C2-C3-C4-F5 63°,2.70
4,C2-C3-C4-F5 -163°,3.01
5,C2-C3-C4-F5 -163°,3.78

N#C[C@]1(C(F)F)[C@H]2CCSC[C@@H]21

conformer,shape,energy above the lowest (kcal/mol)
1,C2-C3-C4-F5 178°; C3 on C7 equatorial; C3 on C12 equatorial,0.00
2,C2-C3-C4-F5 -175°,1.44
3,C2-C3-C4-F5 61°,2.43

N#C[C@]1(C(F)F)[C@@H]2CCSC[C@H]21

conformer,shape,energy above the lowest (kcal/mol)
1,C2-C3-C4-F5 -71°; C3 on C7 equatorial; C3 on C12 equatorial,0.00
2,C2-C3-C4-F5 58°; C3 on C7 equatorial; C3 on C12 equatorial,1.01
3,C2-C3-C4-F5 -60°,2.29

CCc1ccncc1OC

conformer,shape,energy above the lowest (kcal/mol)
1,C1-C2-C3-C4 -100°; C7-C8-O9-C10 -2°,0.00
2,C1-C2-C3-C4 0°; C7-C8-O9-C10 0°,0.37
3,C1-C2-C3-C4 -99°; C7-C8-O9-C10 -70°,2.65